# Bond lengths and angles of COC(=O)[C@H]1CC[C@H](CC(C)=O)CC1, calculated (gas phase, atoms numbered as in the SMILES, hydrogens last)

{"bond": "C1-O2", "length_angstrom": 1.431}
{"bond": "O2-C3", "length_angstrom": 1.346}
{"bond": "C3=O4", "length_angstrom": 1.205}
{"bond": "C3-C5", "length_angstrom": 1.506}
{"bond": "C5-C6", "length_angstrom": 1.534}
{"bond": "C6-C7", "length_angstrom": 1.524}
{"bond": "C7-C8", "length_angstrom": 1.527}
{"bond": "C8-C9", "length_angstrom": 1.520}
{"bond": "C9-C10", "length_angstrom": 1.515}
{"bond": "C10-C11", "length_angstrom": 1.507}
{"bond": "C10=O12", "length_angstrom": 1.211}
{"bond": "C8-C13", "length_angstrom": 1.527}
{"bond": "C13-C14", "length_angstrom": 1.524}
{"bond": "C14-C5", "length_angstrom": 1.523}

{"angle": "C1-O2-C3", "value_degrees": 114.3}
{"angle": "O2-C3-O4", "value_degrees": 123.0}
{"angle": "O2-C3-C5", "value_degrees": 111.4}
{"angle": "O4-C3-C5", "value_degrees": 125.6}
{"angle": "C3-C5-C6", "value_degrees": 109.1}
{"angle": "C3-C5-C14", "value_degrees": 111.5}
{"angle": "C6-C5-C14", "value_degrees": 110.4}
{"angle": "C5-C6-C7", "value_degrees": 110.7}
{"angle": "C6-C7-C8", "value_degrees": 111.9}
{"angle": "C7-C8-C9", "value_degrees": 110.6}
{"angle": "C7-C8-C13", "value_degrees": 110.1}
{"angle": "C9-C8-C13", "value_degrees": 111.4}
{"angle": "C8-C9-C10", "value_degrees": 114.7}
{"angle": "C9-C10-C11", "value_degrees": 116.1}